# Conformers, computed (gas phase, atoms numbered as in the SMILES, hydrogens last, from a machine-learned potential, ±0.004 eV)

## C#CN1[C@@H]2NC[C@@H](S[C@H]3CCOC3)C[C@@H]2C[C@@H](C(F)F)[C@@H]1NO

| conformer | shape | relative energy (eV) |
| --- | --- | --- |
| 1 | C6-C7-S8-C9 59°; C7-S8-C9-C10 -66°; C16-C17-C18-F19 -54°; C17-C21-N22-O23 77°; C21-N22-O23-H46 -129°; N3 on C4 equatorial; S8 on C7 equatorial; C16 on C15 axial | 0.000 |
| 2 | C6-C7-S8-C9 -66°; C7-S8-C9-C10 89°; C16-C17-C18-F19 62°; C17-C21-N22-O23 -66°; C21-N22-O23-H46 132°; N3 on C4 equatorial; S8 on C7 equatorial; C16 on C15 axial | 0.005 |
| 3 | C6-C7-S8-C9 45°; C7-S8-C9-C10 70°; C16-C17-C18-F19 -173°; C17-C21-N22-O23 77°; C21-N22-O23-H46 -132°; N3 on C4 equatorial; S8 on C7 equatorial; C16 on C15 axial | 0.070 |
| 4 | C6-C7-S8-C9 -167°; C7-S8-C9-C10 70°; C16-C17-C18-F19 -163°; C17-C21-N22-O23 -61°; C21-N22-O23-H46 115°; N3 on C4 equatorial; S8 on C7 equatorial; C16 on C15 axial | 0.111 |
| 5 | C6-C7-S8-C9 -64°; C7-S8-C9-C10 -176°; C16-C17-C18-F19 68°; C17-C21-N22-O23 -41°; C21-N22-O23-H46 -111°; N3 on C4 equatorial; S8 on C7 equatorial; C16 on C15 axial | 0.206 |

## C#CN1[C@@H]2NC[C@@H](S[C@H]3CCOC3)C[C@@H]2C[C@H](C(F)F)[C@H]1NO

| conformer | shape | relative energy (eV) |
| --- | --- | --- |
| 1 | C6-C7-S8-C9 -60°; C7-S8-C9-C10 -47°; C16-C17-C18-F19 172°; C17-C21-N22-O23 49°; C21-N22-O23-H46 111°; N3 on C4 equatorial; S8 on C7 equatorial; C16 on C15 axial | 0.000 |
| 2 | C6-C7-S8-C9 -90°; C7-S8-C9-C10 -56°; C16-C17-C18-F19 59°; C17-C21-N22-O23 65°; C21-N22-O23-H46 -133°; N3 on C4 equatorial; S8 on C7 equatorial; C16 on C15 axial | 0.011 |
| 3 | C6-C7-S8-C9 -145°; C7-S8-C9-C10 175°; C16-C17-C18-F19 -59°; C17-C21-N22-O23 -174°; C21-N22-O23-H46 -48°; N3 on C4 equatorial; S8 on C7 equatorial; C16 on C15 axial | 0.096 |
| 4 | C6-C7-S8-C9 -107°; C7-S8-C9-C10 -61°; C16-C17-C18-F19 -76°; C17-C21-N22-O23 59°; C21-N22-O23-H46 -119°; N3 on C4 equatorial; S8 on C7 equatorial; C16 on C15 axial | 0.126 |
| 5 | C6-C7-S8-C9 -87°; C7-S8-C9-C10 77°; C16-C17-C18-F19 -62°; C17-C21-N22-O23 -173°; C21-N22-O23-H46 125°; N3 on C4 equatorial; S8 on C7 equatorial; C16 on C15 axial | 0.136 |